Calculated deprotonation enthalpies (isolated molecules, 298.15 K, from a machine-learned potential, ±2 kJ/mol)

CC(=O)C(F)CC(C)C:

| ion formed | atom | deprotonation enthalpy (kJ/mol) |
| --- | --- | --- |
| [CH2-]C(=O)C(F)CC(C)C | C | 1507.8 |
| CC(=O)[C-](F)CC(C)C | C | 1523.5 |

CC(=CC(N)=O)S(C)(=O)=O:

| ion formed | atom | deprotonation enthalpy (kJ/mol) |
| --- | --- | --- |
| CC(=CC([NH-])=O)S(C)(=O)=O | N | 1448.1 |
| [CH2-]S(=O)(=O)C(C)=CC(N)=O | C | 1485.7 |